**Geometry (calculated, isolated molecules, Å, at the energy minimum)**

CO/C=C(/C)C(C)(C)C, C8H16O:

Rotational constants (GHz): 2.330, 1.125, 0.923

25
C8H16O
C -0.62 0.38 -0.40
H 1.01 2.66 -0.20
H 2.68 0.27 0.65
C 1.85 0.07 -0.03
H -0.10 2.65 1.17
H -2.21 1.14 -1.61
C 0.55 0.66 0.55
H -0.25 -3.05 -2.05
H -0.24 -3.99 -0.54
H 1.76 -1.01 -0.16
H -1.76 -3.29 -1.14
H -0.81 2.21 -1.53
H -1.83 -1.03 -1.41
O -0.40 -2.00 -0.27
H 0.14 -1.03 1.85
H -0.64 0.47 2.35
H 1.10 0.25 2.60
C 0.77 2.16 0.74
C -0.68 -3.14 -1.05
H -1.91 2.09 -0.16
C 0.27 0.04 1.92
H 1.61 2.31 1.42
C -0.99 -0.86 -0.74
C -1.43 1.52 -0.95
H 2.07 0.52 -1.00

CO/C=C(/C)CC(C)=O, C7H12O2:

Rotational constants (GHz): 2.399, 1.049, 0.800

21
C7H12O2
H 1.62 0.05 3.14
C 0.98 0.18 -2.30
H -0.19 -1.37 1.76
H -1.46 1.89 -0.58
H 0.28 1.70 -0.21
H 0.97 -0.36 -3.24
O 1.31 -0.10 1.09
H -2.60 -0.80 -0.70
C 0.02 -0.53 1.11
H 2.03 -1.53 2.42
C -0.93 0.03 0.35
H -2.42 -1.38 0.97
H 3.06 -0.12 2.11
O -1.33 0.59 -2.75
C -0.62 1.19 -0.56
C -2.32 -0.51 0.32
H -3.04 0.24 0.65
C -0.41 0.66 -1.96
C 2.04 -0.45 2.26
H 1.37 -0.44 -1.49
H 1.63 1.05 -2.38